Computed reaction enthalpies from bond strengths (isolated molecules, 298.15 K, bond dissociation enthalpies in kcal/mol, ±0.5 kcal/mol):

N#CCCC(=O)C(=O)O + C → CC#N + CCC(=O)C(=O)O
Broken: C-C in N#CCCC(=O)C(=O)O 118.9, C-H in C 104.7
Formed: C-C in CC#N 122.3, C-H in CCC(=O)C(=O)O 101.9
ΔH = 223.6 - 224.2 = -0.6 kcal/mol

NCCC(=O)C(=O)O + OO → O=C(O)C(=O)O + NCCO
Broken: C-C in NCCC(=O)C(=O)O 89.1, O-O in OO 50.1
Formed: C-O in O=C(O)C(=O)O 110.5, C-O in NCCO 96.7
ΔH = 139.2 - 207.2 = -68.0 kcal/mol

O=C(O)C(=O)CB(O)O + ClCl → Cl + O=C(O)C(=O)C(Cl)B(O)O
Broken: H-C in O=C(O)C(=O)CB(O)O 92.7, Cl-Cl in ClCl 57.8
Formed: H-Cl in Cl 103.0, C-Cl in O=C(O)C(=O)C(Cl)B(O)O 69.3
ΔH = 150.5 - 172.3 = -21.8 kcal/mol

O=C(O)C(=O)CC1CC1 + OO → O=C(O)CC1CC1 + O=C(O)O
Broken: C-C in O=C(O)C(=O)CC1CC1 81.1, O-O in OO 50.1
Formed: C-O in O=C(O)CC1CC1 109.2, C-O in O=C(O)O 111.2
ΔH = 131.2 - 220.4 = -89.2 kcal/mol

C#CCC(=O)C=CCN + F → C#CCF + NCC=CC=O
Broken: C-C in C#CCC(=O)C=CCN 70.9, F-H in F 136.3
Formed: C-F in C#CCF 97.5, C-H in NCC=CC=O 90.4
ΔH = 207.2 - 187.9 = 19.3 kcal/mol